# Enthalpies of isomers, computed (gas phase, 298.15 K)

## C5H7BrClN (±0.4 kcal/mol)

{"isomer": "N#CCC[C@H](Br)CCl", "relative_enthalpy_kcal_per_mol": 0.0}
{"isomer": "N#CC[C@H](Br)CCCl", "relative_enthalpy_kcal_per_mol": 0.8}
{"isomer": "N#CCCC[C@H](Cl)Br", "relative_enthalpy_kcal_per_mol": 3.7}
{"isomer": "C=C[C@H](Cl)N/C=C\\Br", "relative_enthalpy_kcal_per_mol": 26.3}

## C6H7NO2 (±0.4 kcal/mol)

{"isomer": "C=Cc1oc(N)cc1O", "relative_enthalpy_kcal_per_mol": 0.0}
{"isomer": "NC(=O)CC#CCC=O", "relative_enthalpy_kcal_per_mol": 2.5}
{"isomer": "C#CC/C(=N\\O)[C@H]1CO1", "relative_enthalpy_kcal_per_mol": 78.9}

## C4H7FO (±0.16 kcal/mol)

{"isomer": "OC/C=C/CF", "relative_enthalpy_kcal_per_mol": 0.0}
{"isomer": "OC/C=C\\CF", "relative_enthalpy_kcal_per_mol": 1.9}